**Conformers (computed, isolated molecules, atoms numbered as in the SMILES, hydrogens last, machine-learned potential, ±0.4 kJ/mol)**

**CC(=O)N[C@@H](O)[C@@H](O)CS**

conformer: shape, energy above the lowest (kJ/mol)
1: C1-C2-N4-C5 167°; C2-N4-C5-O6 -69°; N4-C5-O6-H16 99°; N4-C5-C7-O8 -86°; C5-C7-O8-H18 61°; hydrogen bond O6-H···O8 2.05 Å; hydrogen bond O8-H···O3 1.77 Å, 0.0
2: C1-C2-N4-C5 -173°; C2-N4-C5-O6 60°; N4-C5-O6-H16 -63°; N4-C5-C7-O8 -56°; C5-C7-O8-H18 -54°; hydrogen bond O6-H···O3 2.19 Å, 3.6
3: C1-C2-N4-C5 173°; C2-N4-C5-O6 58°; N4-C5-O6-H16 -57°; N4-C5-C7-O8 52°; C5-C7-O8-H18 -179°; hydrogen bond O6-H···O3 2.01 Å, 3.9
4: C1-C2-N4-C5 -174°; C2-N4-C5-O6 -51°; N4-C5-O6-H16 50°; N4-C5-C7-O8 57°; C5-C7-O8-H18 167°; hydrogen bond O6-H···O3 1.92 Å, 7.5

**CC(=O)N[C@@H](O)[C@H](O)CS**

1: C1-C2-N4-C5 170°; C2-N4-C5-O6 -77°; N4-C5-O6-H16 98°; N4-C5-C7-O8 -89°; C5-C7-O8-H18 68°; hydrogen bond O6-H···O8 2.01 Å; hydrogen bond O8-H···O3 1.77 Å, 0.0
2: C1-C2-N4-C5 -174°; C2-N4-C5-O6 59°; N4-C5-O6-H16 -62°; N4-C5-C7-O8 -59°; C5-C7-O8-H18 -51°; hydrogen bond O6-H···O3 2.16 Å, 0.2
3: C1-C2-N4-C5 -171°; C2-N4-C5-O6 139°; N4-C5-O6-H16 159°; N4-C5-C7-O8 -170°; C5-C7-O8-H18 -83°; hydrogen bond O6-H···O8 2.15 Å, 0.5
4: C1-C2-N4-C5 172°; C2-N4-C5-O6 59°; N4-C5-O6-H16 -59°; N4-C5-C7-O8 51°; C5-C7-O8-H18 79°; hydrogen bond O6-H···O3 2.02 Å, 10.6
5: C1-C2-N4-C5 177°; C2-N4-C5-O6 155°; N4-C5-O6-H16 -66°; N4-C5-C7-O8 48°; C5-C7-O8-H18 30°; hydrogen bond O8-H···O3 2.06 Å, 12.6

**CC(C)[C@@H](O)[C@@H](O)Cc1ccco1**

1: C1-C2-C4-O5 88°; C2-C4-O5-H22 179°; C2-C4-C6-O7 179°; C4-C6-O7-H24 166°; C4-C6-C8-C9 -173°, 0.0
2: C1-C2-C4-O5 64°; C2-C4-O5-H22 -73°; C2-C4-C6-O7 178°; C4-C6-O7-H24 48°; C4-C6-C8-C9 177°; hydrogen bond O7-H···O5 2.20 Å, 1.1
3: C1-C2-C4-O5 -179°; C2-C4-O5-H22 -176°; C2-C4-C6-O7 -175°; C4-C6-O7-H24 95°; C4-C6-C8-C9 -60°, 1.2
4: C1-C2-C4-O5 -178°; C2-C4-O5-H22 -75°; C2-C4-C6-O7 -177°; C4-C6-O7-H24 48°; C4-C6-C8-C9 -61°; hydrogen bond O7-H···O5 2.14 Å, 3.2
5: C1-C2-C4-O5 160°; C2-C4-O5-H22 -51°; C2-C4-C6-O7 56°; C4-C6-O7-H24 165°; C4-C6-C8-C9 173°, 3.5

**CP(C)CO/C=C/C(F)(F)F**

1: C1-P2-C4-O5 51°; P2-C4-O5-C6 180°; C4-O5-C6-C7 0°; C6-C7-C8-F9 1°, 0.0
2: C1-P2-C4-O5 -73°; P2-C4-O5-C6 -179°; C4-O5-C6-C7 1°; C6-C7-C8-F9 123°, 5.6
3: C1-P2-C4-O5 52°; P2-C4-O5-C6 100°; C4-O5-C6-C7 -3°; C6-C7-C8-F9 118°, 7.6
4: C1-P2-C4-O5 172°; P2-C4-O5-C6 80°; C4-O5-C6-C7 -3°; C6-C7-C8-F9 -122°, 8.0
5: C1-P2-C4-O5 49°; P2-C4-O5-C6 94°; C4-O5-C6-C7 -175°; C6-C7-C8-F9 -1°, 8.2

**C=C[C@@H](Cc1ccccc1)O/C=C/C#CC**

1: C1-C2-C3-C4 99°; C2-C3-C4-C5 -69°; C3-C4-C5-C6 -77°; C2-C3-O11-C12 75°; C3-O11-C12-C13 -1°, 0.0
2: C1-C2-C3-C4 108°; C2-C3-C4-C5 -176°; C3-C4-C5-C6 90°; C2-C3-O11-C12 78°; C3-O11-C12-C13 -2°, 0.6
3: C1-C2-C3-C4 -120°; C2-C3-C4-C5 -67°; C3-C4-C5-C6 -80°; C2-C3-O11-C12 157°; C3-O11-C12-C13 -1°, 1.6
4: C1-C2-C3-C4 105°; C2-C3-C4-C5 -73°; C3-C4-C5-C6 98°; C2-C3-O11-C12 159°; C3-O11-C12-C13 -2°, 1.9

**CC#CC[C@@H](O)[C@H](O)C(F)F**

1: C3-C4-C5-O6 173°; C4-C5-O6-H18 73°; C4-C5-C7-O8 -68°; C5-C7-O8-H20 -177°; C5-C7-C9-F10 -70°, 0.0
2: C3-C4-C5-O6 54°; C4-C5-O6-H18 -47°; C4-C5-C7-O8 -66°; C5-C7-O8-H20 -41°; C5-C7-C9-F10 -58°; hydrogen bond O8-H···O6 2.17 Å, 0.6
3: C3-C4-C5-O6 -55°; C4-C5-O6-H18 44°; C4-C5-C7-O8 -174°; C5-C7-O8-H20 36°; C5-C7-C9-F10 40°; hydrogen bond O8-H···O6 2.12 Å, 4.0
4: C3-C4-C5-O6 56°; C4-C5-O6-H18 -53°; C4-C5-C7-O8 -176°; C5-C7-O8-H20 42°; C5-C7-C9-F10 41°; hydrogen bond O8-H···O6 2.14 Å, 4.4
5: C3-C4-C5-O6 61°; C4-C5-O6-H18 65°; C4-C5-C7-O8 -66°; C5-C7-O8-H20 -173°; C5-C7-C9-F10 -70°, 7.7